**Calculated isomers of C14H13ClS (isolated molecules, 298.15 K, from a machine-learned potential, ±1.1 kJ/mol)**

isomer	ΔH relative to the lowest isomer listed (kJ/mol)
C=C[C@@H](C#CC)S/C=C\c1ccc(Cl)cc1	2
C=C[C@@H](C#CC)S/C=C/c1ccc(Cl)cc1	0